**Vibrations (computed, isolated molecules, harmonic)**

**NC[C@H]1C[C@H](CCCc2cncnn2)CCO1, C12H20N4O**

Harmonic vibrations (cm^-1): 16, 19, 28, 64, 90, 119, 141, 167, 174, 204, 245, 291, 307, 318, 330, 356, 367, 382, 444, 471, 513, 524, 551, 617, 645, 690, 768, 789, 796, 818, 834, 853, 866, 890, 913, 932, 952, 982, 1000, 1016, 1035, 1039, 1047, 1064, 1076, 1084, 1103, 1110, 1128, 1133, 1151, 1155, 1198, 1203, 1220, 1229, 1241, 1283, 1285, 1292, 1305, 1307, 1324, 1342, 1351, 1361, 1379, 1387, 1395, 1403, 1411, 1416, 1423, 1440, 1448, 1475, 1485, 1488, 1492, 1503, 1506, 1529, 1556, 1612, 1648, 2984, 2995, 3000, 3005, 3024, 3027, 3037, 3044, 3045, 3059, 3073, 3078, 3084, 3092, 3103, 3104, 3167, 3210, 3508, 3598
Zero-point energy: 202.7 kcal/mol
Entropy at 298.15 K (vibrations below 60 cm^-1 counted as 60): 537.8 J/(mol K)
Rotational constants (GHz): 1.164, 0.173, 0.170

**NC[C@H]1C[C@@H](CCCc2cncnn2)CCO1, C12H20N4O**

Harmonic vibrations (cm^-1): 14, 20, 33, 76, 83, 113, 147, 160, 186, 199, 215, 273, 313, 322, 336, 360, 382, 386, 445, 474, 482, 517, 533, 610, 628, 645, 769, 793, 817, 832, 840, 862, 880, 887, 932, 948, 966, 985, 1000, 1018, 1031, 1044, 1047, 1075, 1082, 1085, 1100, 1125, 1135, 1148, 1158, 1163, 1187, 1206, 1213, 1225, 1238, 1276, 1284, 1291, 1300, 1314, 1322, 1338, 1352, 1374, 1377, 1384, 1390, 1402, 1411, 1416, 1421, 1447, 1453, 1473, 1485, 1488, 1492, 1503, 1506, 1509, 1556, 1613, 1652, 2973, 2982, 2989, 2990, 3000, 3019, 3025, 3037, 3043, 3045, 3073, 3074, 3083, 3093, 3103, 3104, 3167, 3210, 3511, 3597
Zero-point energy: 202.6 kcal/mol
Entropy at 298.15 K (vibrations below 60 cm^-1 counted as 60): 539.1 J/(mol K)
Rotational constants (GHz): 0.869, 0.188, 0.177